# Calculated vibrations (gas phase, harmonic)

## O=C(CC[C@@H]1C[C@@H]2CCN[C@H]2O1)c1c[nH]cc1NCc1c[nH]nn1, C16H22N6O2

Vibrational wavenumbers, cm⁻¹: 24, 28, 39, 47, 56, 59, 76, 95, 105, 133, 151, 177, 182, 198, 226, 258, 306, 320, 343, 352, 364, 374, 404, 414, 479, 491, 544, 572, 589, 597, 617, 624, 630, 648, 666, 681, 688, 710, 727, 750, 793, 807, 833, 836, 840, 870, 879, 890, 913, 919, 936, 953, 974, 986, 992, 997, 1026, 1037, 1045, 1050, 1069, 1074, 1087, 1094, 1118, 1133, 1135, 1149, 1154, 1158, 1172, 1184, 1203, 1209, 1217, 1239, 1244, 1252, 1267, 1282, 1298, 1303, 1307, 1314, 1339, 1342, 1345, 1366, 1369, 1371, 1399, 1403, 1408, 1417, 1425, 1437, 1472, 1477, 1499, 1501, 1503, 1506, 1506, 1510, 1531, 1536, 1578, 1610, 1617, 1703, 2904, 2986, 3027, 3034, 3040, 3041, 3049, 3055, 3058, 3066, 3078, 3088, 3118, 3120, 3146, 3276, 3279, 3291, 3447, 3534, 3670, 3693
Zero-point energy: 243.2 kcal/mol
Entropy at 298.15 K (vibrations below 60 cm^-1 counted as 60): 635.2 J/(mol K)
Rotational constants (GHz): 0.258, 0.213, 0.143

## O=C(CC[C@@H]1C[C@H]2CCN[C@@H]2O1)c1c[nH]cc1NCc1c[nH]nn1, C16H22N6O2

Vibrational wavenumbers, cm⁻¹: 3, 12, 14, 22, 34, 46, 53, 90, 128, 134, 154, 169, 188, 197, 235, 247, 279, 311, 326, 330, 374, 410, 427, 477, 487, 495, 536, 564, 565, 582, 626, 630, 634, 653, 657, 661, 694, 702, 722, 728, 742, 757, 788, 793, 802, 815, 847, 891, 904, 905, 934, 942, 964, 979, 986, 1008, 1014, 1030, 1034, 1042, 1063, 1072, 1080, 1082, 1108, 1122, 1130, 1155, 1161, 1175, 1184, 1195, 1210, 1218, 1230, 1258, 1260, 1261, 1274, 1281, 1286, 1293, 1300, 1311, 1340, 1342, 1344, 1345, 1360, 1382, 1384, 1394, 1400, 1413, 1421, 1434, 1462, 1466, 1470, 1490, 1493, 1500, 1500, 1505, 1518, 1522, 1579, 1596, 1626, 1696, 2939, 3013, 3033, 3043, 3050, 3057, 3059, 3068, 3073, 3090, 3098, 3102, 3110, 3115, 3129, 3268, 3277, 3284, 3488, 3578, 3672, 3690
Zero-point energy: 242.6 kcal/mol
Entropy at 298.15 K (vibrations below 60 cm^-1 counted as 60): 639.8 J/(mol K)
Rotational constants (GHz): 0.697, 0.081, 0.078

## COc1cc(S(N)(=O)=O)ccn1, C6H8N2O3S

Vibrational wavenumbers, cm⁻¹: 26, 82, 138, 142, 180, 190, 243, 264, 276, 306, 372, 428, 453, 497, 507, 545, 612, 628, 649, 728, 751, 834, 871, 903, 915, 986, 1001, 1075, 1087, 1113, 1129, 1185, 1199, 1213, 1260, 1308, 1350, 1420, 1426, 1483, 1495, 1509, 1516, 1588, 1612, 1644, 3058, 3138, 3173, 3188, 3228, 3230, 3545, 3664
Zero-point energy: 93.4 kcal/mol
Entropy at 298.15 K (vibrations below 60 cm^-1 counted as 60): 440.1 J/(mol K)
Rotational constants (GHz): 1.980, 0.480, 0.420

## O=C(O)C/C=C/C=C/C=C/c1ccc(Cl)cc1, C14H13ClO2

Vibrational wavenumbers, cm⁻¹: 15, 23, 27, 37, 50, 89, 105, 142, 162, 191, 216, 250, 277, 319, 349, 364, 388, 415, 432, 462, 516, 519, 564, 572, 639, 644, 662, 702, 718, 791, 827, 834, 855, 864, 894, 900, 943, 954, 963, 979, 986, 1024, 1032, 1103, 1120, 1124, 1149, 1163, 1176, 1198, 1206, 1236, 1247, 1286, 1301, 1316, 1325, 1326, 1330, 1342, 1376, 1421, 1438, 1457, 1530, 1610, 1637, 1648, 1674, 1703, 1821, 3030, 3102, 3138, 3141, 3142, 3149, 3158, 3172, 3180, 3194, 3212, 3214, 3773
Zero-point energy: 146.6 kcal/mol
Entropy at 298.15 K (vibrations below 60 cm^-1 counted as 60): 555.5 J/(mol K)
Rotational constants (GHz): 2.328, 0.076, 0.074

## O=C(O)C/C=C/C=C\C=C/c1ccc(Cl)cc1, C14H13ClO2

Vibrational wavenumbers, cm⁻¹: 16, 26, 28, 38, 70, 88, 109, 120, 176, 190, 247, 270, 289, 317, 361, 386, 394, 418, 474, 513, 518, 558, 563, 632, 640, 654, 672, 709, 758, 765, 802, 815, 843, 849, 865, 895, 951, 968, 970, 988, 991, 1016, 1026, 1034, 1107, 1120, 1123, 1142, 1165, 1198, 1210, 1218, 1244, 1274, 1292, 1311, 1323, 1332, 1338, 1398, 1418, 1428, 1457, 1480, 1530, 1602, 1620, 1644, 1670, 1699, 1820, 3028, 3105, 3150, 3156, 3162, 3173, 3178, 3181, 3185, 3196, 3212, 3213, 3770
Zero-point energy: 147.1 kcal/mol
Entropy at 298.15 K (vibrations below 60 cm^-1 counted as 60): 550.7 J/(mol K)
Rotational constants (GHz): 1.483, 0.094, 0.091

## O=C(O)C/C=C/C=C\C=C\c1ccc(Cl)cc1, C14H13ClO2

Vibrational wavenumbers, cm⁻¹: 12, 19, 27, 44, 54, 90, 112, 140, 159, 180, 223, 251, 273, 321, 345, 361, 412, 421, 456, 482, 518, 528, 541, 623, 642, 654, 672, 713, 717, 768, 828, 833, 844, 859, 881, 895, 950, 954, 964, 979, 990, 1013, 1032, 1051, 1110, 1121, 1124, 1151, 1177, 1199, 1215, 1232, 1258, 1286, 1293, 1315, 1322, 1325, 1342, 1355, 1410, 1432, 1455, 1464, 1530, 1608, 1628, 1643, 1673, 1699, 1821, 3030, 3103, 3142, 3150, 3158, 3170, 3172, 3180, 3180, 3194, 3212, 3213, 3771
Zero-point energy: 146.8 kcal/mol
Entropy at 298.15 K (vibrations below 60 cm^-1 counted as 60): 556.3 J/(mol K)
Rotational constants (GHz): 0.917, 0.099, 0.090